## Conformers, computed (isolated molecules, atoms numbered as in the SMILES, hydrogens last, ±0.4 kJ/mol)

### C=C(C)/C=C\Oc1ccccc1

| conformer | shape | ΔE (kJ/mol) |
| --- | --- | --- |
| 1 | C1-C2-C4-C5 176°; C4-C5-O6-C7 151°; C5-O6-C7-C8 -29° | 0.00 |
| 2 | C1-C2-C4-C5 10°; C4-C5-O6-C7 157°; C5-O6-C7-C8 -33° | 5.73 |

### C=C(C)/C=C\P(C)C

| conformer | shape | ΔE (kJ/mol) |
| --- | --- | --- |
| 1 | C1-C2-C4-C5 180°; C4-C5-P6-C7 -98° | 0.00 |
| 2 | C1-C2-C4-C5 44°; C4-C5-P6-C7 -108° | 3.69 |
| 3 | C1-C2-C4-C5 42°; C4-C5-P6-C7 158° | 4.49 |